A relaxed molecule: calculated positions (Å); atoms in the order of the SMILES, hydrogens last

## C#CC[Si](C)(C)C

atom x y z
C1 -2.111 -1.531 -1.980
C2 -1.801 -1.162 -0.874
C3 -1.355 -0.683 0.426
Si4 0.302 0.222 0.299
C5 1.569 -0.963 -0.382
C6 0.090 1.683 -0.838
C7 0.782 0.786 2.013
H8 -2.412 -1.868 -2.941
H9 -1.254 -1.524 1.118
H10 -2.103 -0.009 0.852
H11 2.544 -0.482 -0.482
H12 1.265 -1.322 -1.365
H13 1.689 -1.830 0.270
H14 1.020 2.243 -0.941
H15 -0.218 1.352 -1.830
H16 -0.672 2.366 -0.461
H17 0.889 -0.059 2.694
H18 1.737 1.315 1.990
H19 0.038 1.465 2.431